A relaxed molecule: calculated positions (Å); atoms in no particular order

Positions:
C1 2.989 1.085 0.211
H2 0.858 -1.839 -1.821
H3 -2.644 -2.502 1.589
C4 0.699 1.197 1.255
C5 -0.037 1.463 -0.054
H6 0.865 2.169 1.718
H7 0.144 -4.138 -1.214
H8 1.823 -0.567 0.720
C9 2.019 0.438 1.095
H10 -1.952 -0.220 0.960
C11 -0.489 -0.899 -0.459
H12 2.473 0.325 2.081
H13 4.480 2.088 -1.172
H14 -1.706 2.983 -1.434
C15 -2.144 2.188 -0.835
C16 3.774 1.622 -0.530
C17 -1.873 -2.369 0.843
H18 1.466 2.199 -0.989
O19 0.554 2.457 -0.813
O20 -0.038 0.316 -0.909
H21 -3.086 2.517 -0.412
C22 -0.313 -3.287 -0.730
H23 -1.610 -4.473 0.509
O24 -1.310 1.873 0.279
H25 0.050 0.622 1.910
C26 0.093 -2.006 -1.076
H27 -2.304 1.307 -1.457
C28 -1.296 -3.476 0.236
C29 -1.484 -1.075 0.499

SMILES: C#CCC[C@](O)(OC)Oc1ccccc1